# Conformers (calculated, gas phase, atoms numbered as in the SMILES, hydrogens last, machine-learned potential, ±0.1 kcal/mol)

## COCC[C@](N)(O)[C@@H]1CO1

| conformer | shape | relative energy (kcal/mol) |
| --- | --- | --- |
| 1 | C1-O2-C3-C4 178°; O2-C3-C4-C5 -65°; C3-C4-C5-N6 74°; C4-C5-N6-H18 -178°; C4-C5-O7-H20 -174°; hydrogen bond N6-H···O2 2.15 Å | 0.00 |
| 2 | C1-O2-C3-C4 -71°; O2-C3-C4-C5 -66°; C3-C4-C5-N6 67°; C4-C5-N6-H18 -172°; C4-C5-O7-H20 -78°; hydrogen bond N6-H···O2 2.13 Å; hydrogen bond O7-H···O10 2.16 Å | 0.10 |
| 3 | C1-O2-C3-C4 -179°; O2-C3-C4-C5 -72°; C3-C4-C5-N6 -52°; C4-C5-N6-H18 -176°; C4-C5-O7-H20 -80°; hydrogen bond O7-H···O10 2.14 Å | 0.83 |
| 4 | C1-O2-C3-C4 -179°; O2-C3-C4-C5 -178°; C3-C4-C5-N6 -58°; C4-C5-N6-H18 178°; C4-C5-O7-H20 -174° | 1.42 |
| 5 | C1-O2-C3-C4 167°; O2-C3-C4-C5 -61°; C3-C4-C5-N6 -177°; C4-C5-N6-H18 74°; C4-C5-O7-H20 -39°; hydrogen bond O7-H···O2 1.89 Å | 1.74 |

## COCC[C@](N)(O)N(C)C

| conformer | shape | relative energy (kcal/mol) |
| --- | --- | --- |
| 1 | C1-O2-C3-C4 -174°; O2-C3-C4-C5 62°; C3-C4-C5-N6 50°; C4-C5-N6-H18 84°; C4-C5-O7-H20 40°; hydrogen bond O7-H···O2 1.88 Å | 0.00 |
| 2 | C1-O2-C3-C4 179°; O2-C3-C4-C5 67°; C3-C4-C5-N6 -70°; C4-C5-N6-H18 61°; C4-C5-O7-H20 161°; hydrogen bond N6-H···O2 2.28 Å | 0.25 |
| 3 | C1-O2-C3-C4 -179°; O2-C3-C4-C5 55°; C3-C4-C5-N6 50°; C4-C5-N6-H18 177°; C4-C5-O7-H20 43°; hydrogen bond O7-H···O2 1.95 Å | 0.49 |
| 4 | C1-O2-C3-C4 -72°; O2-C3-C4-C5 -68°; C3-C4-C5-N6 55°; C4-C5-N6-H18 80°; C4-C5-O7-H20 154°; hydrogen bond N6-H···O2 2.10 Å | 1.51 |
| 5 | C1-O2-C3-C4 178°; O2-C3-C4-C5 -88°; C3-C4-C5-N6 -61°; C4-C5-N6-H18 -63°; C4-C5-O7-H20 -168° | 2.01 |

## COCC[C@](N)(O)c1ccc(C#N)cc1

| conformer | shape | relative energy (kcal/mol) |
| --- | --- | --- |
| 1 | C1-O2-C3-C4 177°; O2-C3-C4-C5 -60°; C3-C4-C5-N6 -173°; C4-C5-N6-H23 -64°; C4-C5-O7-H25 -36°; hydrogen bond O7-H···O2 1.88 Å | 0.00 |
| 2 | C1-O2-C3-C4 80°; O2-C3-C4-C5 57°; C3-C4-C5-N6 57°; C4-C5-N6-H23 -67°; C4-C5-O7-H25 49°; hydrogen bond O7-H···O2 1.96 Å | 1.90 |
| 3 | C1-O2-C3-C4 -175°; O2-C3-C4-C5 -48°; C3-C4-C5-N6 86°; C4-C5-N6-H23 -56°; C4-C5-O7-H25 68°; hydrogen bond N6-H···O2 2.20 Å; hydrogen bond O7-H···O2 2.29 Å | 2.22 |
| 4 | C1-O2-C3-C4 -175°; O2-C3-C4-C5 61°; C3-C4-C5-N6 53°; C4-C5-N6-H23 69°; C4-C5-O7-H25 42°; hydrogen bond O7-H···O2 1.87 Å | 2.58 |
| 5 | C1-O2-C3-C4 -178°; O2-C3-C4-C5 57°; C3-C4-C5-N6 -75°; C4-C5-N6-H23 51°; C4-C5-O7-H25 172°; hydrogen bond N6-H···O2 2.16 Å | 3.32 |

## COCC[C@](N)(O)c1ccccc1

| conformer | shape | relative energy (kcal/mol) |
| --- | --- | --- |
| 1 | C1-O2-C3-C4 179°; O2-C3-C4-C5 55°; C3-C4-C5-N6 50°; C4-C5-N6-H21 174°; C4-C5-O7-H23 45°; hydrogen bond O7-H···O2 1.95 Å | 0.00 |
| 2 | C1-O2-C3-C4 -176°; O2-C3-C4-C5 -49°; C3-C4-C5-N6 86°; C4-C5-N6-H21 -176°; C4-C5-O7-H23 68°; hydrogen bond N6-H···O2 2.21 Å; hydrogen bond O7-H···O2 2.30 Å | 1.73 |
| 3 | C1-O2-C3-C4 179°; O2-C3-C4-C5 -70°; C3-C4-C5-N6 60°; C4-C5-N6-H21 101°; C4-C5-O7-H23 149°; hydrogen bond N6-H···O2 2.06 Å | 2.04 |
| 4 | C1-O2-C3-C4 76°; O2-C3-C4-C5 61°; C3-C4-C5-N6 -69°; C4-C5-N6-H21 169°; C4-C5-O7-H23 80°; hydrogen bond N6-H···O2 2.11 Å | 2.59 |
| 5 | C1-O2-C3-C4 -74°; O2-C3-C4-C5 -57°; C3-C4-C5-N6 73°; C4-C5-N6-H21 -180°; C4-C5-O7-H23 72°; hydrogen bond N6-H···O2 2.18 Å | 2.69 |

## COc1ccc([C@](N)(O)CCO)cc1

| conformer | shape | relative energy (kcal/mol) |
| --- | --- | --- |
| 1 | C1-O2-C3-C4 -178°; C5-C6-C7-N8 -23°; C6-C7-N8-H20 -172°; C6-C7-O9-H22 49°; C6-C7-C10-C11 -58°; hydrogen bond O12-H···N8 2.01 Å | 0.00 |
| 2 | C1-O2-C3-C4 -180°; C5-C6-C7-N8 130°; C6-C7-N8-H20 -173°; C6-C7-O9-H22 -84°; C6-C7-C10-C11 60°; hydrogen bond O9-H···O12 1.92 Å | 1.17 |

## COc1ccc([C@](N)(O)CN(C)C)cc1

| conformer | shape | relative energy (kcal/mol) |
| --- | --- | --- |
| 1 | C1-O2-C3-C4 0°; C5-C6-C7-N8 124°; C6-C7-N8-H21 -52°; C6-C7-O9-H23 -94°; C6-C7-C10-N11 79°; hydrogen bond O9-H···N11 2.04 Å | 0.00 |
| 2 | C1-O2-C3-C4 179°; C5-C6-C7-N8 -42°; C6-C7-N8-H21 -176°; C6-C7-O9-H23 -166°; C6-C7-C10-N11 174°; hydrogen bond O9-H···N11 2.24 Å | 0.97 |
| 3 | C1-O2-C3-C4 179°; C5-C6-C7-N8 143°; C6-C7-N8-H21 -61°; C6-C7-O9-H23 -167°; C6-C7-C10-N11 175°; hydrogen bond O9-H···N11 2.25 Å | 1.04 |
| 4 | C1-O2-C3-C4 0°; C5-C6-C7-N8 123°; C6-C7-N8-H21 50°; C6-C7-O9-H23 -157°; C6-C7-C10-N11 162°; hydrogen bond O9-H···N11 2.05 Å | 2.58 |